**Computed reaction enthalpies from bond strengths (gas phase, 298.15 K, bond dissociation enthalpies in kJ/mol, machine-learned potential, ±2 kJ/mol)**

CCCCCCC=O + OO -> O + CC(O)CCCCC=O: ΔH -275.3 kJ/mol
  broken: H-C in CCCCCCC=O 409.8, O-O in OO 209.5
  formed: H-O in O 496.4, C-O in CC(O)CCCCC=O 398.2